# Calculated heats of reaction (isolated molecules, 298.15 K, ±3 kJ/mol)

reaction: reaction enthalpy (kJ/mol)
O=C(O)CN=CCF + chlorine (ClCl) ⇌ O=C(O)CN=CC(F)Cl + hydrogen chloride (Cl): -122.0
O=C(O)CN=CCF + methane (C) ⇌ CC=NCC(=O)O + fluoromethane (CF): 4.9
O=C(O)CN=CCF + hydrogen ([H][H]) ⇌ O=C(O)CNCCF: -103.7
O=C(O)CN=CCF ⇌ CN=CCF + carbon dioxide (O=C=O): -36.0
O=C(O)CN=CCF + chlorine (ClCl) ⇌ O=C(O)C(Cl)N=CCF + hydrogen chloride (Cl): -114.2
O=C(O)CN=CCF + methanol (CO) ⇌ COC(=O)CN=CCF + water (O): -20.9
O=C(O)CN=CCF + methylamine (CN) ⇌ CNC(=O)CN=CCF + water (O): -41.8
O=C(O)CN=CCF + methane (C) ⇌ acetic acid (CC(=O)O) + CN=CCF: 2.0
O=C(O)CN=CCS + methylamine (CN) ⇌ CNC(=O)CN=CCS + water (O): -40.3
O=C(O)CN=CCS + methanol (CO) ⇌ COC(=O)CN=CCS + water (O): -19.7
O=C(O)CN=CCS ⇌ CN=CCS + carbon dioxide (O=C=O): -33.1
O=C(O)CN=CCS + hydrogen ([H][H]) ⇌ O=C(O)CNCCS: -93.8
O=C(O)CN=CCS + chlorine (ClCl) ⇌ O=C(O)C(Cl)N=CCS + hydrogen chloride (Cl): -114.3
O=C(O)CN=CCS + methane (C) ⇌ C=NCC(=O)O + CCS: 33.4
O=C(O)CN=CCS + methane (C) ⇌ acetic acid (CC(=O)O) + CN=CCS: 5.0
O=C(O)CN=CCS + chlorine (ClCl) ⇌ O=C(O)CN=CC(S)Cl + hydrogen chloride (Cl): -107.4
O=C(O)CN=CC[N+](=O)[O-] + methane (C) ⇌ acetic acid (CC(=O)O) + CN=CC[N+](=O)[O-]: 0.4
O=C(O)CN=CC[N+](=O)[O-] + chlorine (ClCl) ⇌ O=C(O)C(Cl)N=CC[N+](=O)[O-] + hydrogen chloride (Cl): -112.3
O=C(O)CN=CC[N+](=O)[O-] + chlorine (ClCl) ⇌ O=C(O)CN=CC(Cl)[N+](=O)[O-] + hydrogen chloride (Cl): -96.0
O=C(O)CN=CC[N+](=O)[O-] + methane (C) ⇌ CC=NCC(=O)O + nitromethane (C[N+](=O)[O-]): -3.6
O=C(O)CN=CC[N+](=O)[O-] + methylamine (CN) ⇌ CNC(=O)CN=CC[N+](=O)[O-] + water (O): -41.1
O=C(O)CN=CC[N+](=O)[O-] ⇌ CN=CC[N+](=O)[O-] + carbon dioxide (O=C=O): -37.6
O=C(O)CN=CC[N+](=O)[O-] + 3 hydrogen ([H][H]) ⇌ NCC=NCC(=O)O + 2 water (O): -446.6
O=C(O)CN=CC[N+](=O)[O-] + methanol (CO) ⇌ COC(=O)CN=CC[N+](=O)[O-] + water (O): -22.1
O=CCC=NCC(=O)O + hydrogen cyanide (C#N) ⇌ N#CC(O)CC=NCC(=O)O: -69.8
O=CCC=NCC(=O)O + hydrogen peroxide (OO) ⇌ O=C(O)CC=NCC(=O)O + water (O): -370.6
O=CCC=NCC(=O)O + methane (C) ⇌ acetic acid (CC(=O)O) + CN=CCC=O: 4.9
O=CCC=NCC(=O)O ⇌ CN=CCC=O + carbon dioxide (O=C=O): -33.2
O=CCC=NCC(=O)O + chlorine (ClCl) ⇌ O=CC(Cl)C=NCC(=O)O + hydrogen chloride (Cl): -106.2
O=CCC=NCC(=O)O + methane (C) ⇌ CC=NCC(=O)O + acetaldehyde (CC=O): 0.0
O=CCC=NCC(=O)O + methylamine (CN) ⇌ CN=CCC=NCC(=O)O + water (O): -20.1
O=CCC=NCC(=O)O + methanol (CO) ⇌ COC(=O)CN=CCC=O + water (O): -18.9